Calculated effects of one substituent (gas phase, 298.15 K, ±0.5 kcal/mol):

Bond dissociation enthalpy

{"substituent": "benzyl", "molecule": "Fc1cccc(Cc2ccccc2)n1", "product": "Fc1cc[c]c(Cc2ccccc2)n1 + [H]", "bond_dissociation_enthalpy_kcal_per_mol": 114.4}
{"substituent": "vinyl", "molecule": "C=Cc1cccc(F)n1", "product": "C=Cc1[c]ccc(F)n1 + [H]", "bond_dissociation_enthalpy_kcal_per_mol": 114.6}
{"substituent": "amino", "molecule": "Nc1cccc(F)n1", "product": "Nc1[c]ccc(F)n1 + [H]", "bond_dissociation_enthalpy_kcal_per_mol": 114.7}
{"substituent": "methylthio", "molecule": "CSc1cccc(F)n1", "product": "CSc1[c]ccc(F)n1 + [H]", "bond_dissociation_enthalpy_kcal_per_mol": 115.1}
{"substituent": "bromo", "molecule": "Fc1cccc(Br)n1", "product": "Fc1cc[c]c(Br)n1 + [H]", "bond_dissociation_enthalpy_kcal_per_mol": 115.8}
{"substituent": "trifluoromethyl", "molecule": "Fc1cccc(C(F)(F)F)n1", "product": "Fc1cc[c]c(C(F)(F)F)n1 + [H]", "bond_dissociation_enthalpy_kcal_per_mol": 116.0}
{"substituent": "cyano", "molecule": "N#Cc1cccc(F)n1", "product": "N#Cc1[c]ccc(F)n1 + [H]", "bond_dissociation_enthalpy_kcal_per_mol": 116.1}
{"substituent": "formyl", "molecule": "O=Cc1cccc(F)n1", "product": "O=Cc1[c]ccc(F)n1 + [H]", "bond_dissociation_enthalpy_kcal_per_mol": 116.6}

Proton affinity

{"substituent": "nitro", "molecule": "NC(C(=O)OCS)[N+](=O)[O-]", "product": "[NH3+]C(C(=O)OCS)[N+](=O)[O-]", "proton_affinity_kcal_per_mol": 199.8}
{"substituent": "mercapto", "molecule": "NC(S)C(=O)OCS", "product": "[NH3+]C(S)C(=O)OCS", "proton_affinity_kcal_per_mol": 212.7}
{"substituent": "ethynyl", "molecule": "C#CC(N)C(=O)OCS", "product": "C#CC([NH3+])C(=O)OCS", "proton_affinity_kcal_per_mol": 214.3}
{"substituent": "H", "molecule": "NCC(=O)OCS", "product": "[NH3+]CC(=O)OCS", "proton_affinity_kcal_per_mol": 214.4}
{"substituent": "formyl", "molecule": "NC(C=O)C(=O)OCS", "product": "[NH3+]C(C=O)C(=O)OCS", "proton_affinity_kcal_per_mol": 215.2}
{"substituent": "carboxy", "molecule": "NC(C(=O)O)C(=O)OCS", "product": "[NH3+]C(C(=O)O)C(=O)OCS", "proton_affinity_kcal_per_mol": 215.9}
{"substituent": "tert-butyl", "molecule": "CC(C)(C)C(N)C(=O)OCS", "product": "CC(C)(C)C([NH3+])C(=O)OCS", "proton_affinity_kcal_per_mol": 221.2}
{"substituent": "benzyl", "molecule": "NC(Cc1ccccc1)C(=O)OCS", "product": "[NH3+]C(Cc1ccccc1)C(=O)OCS", "proton_affinity_kcal_per_mol": 224.5}

{"substituent": "trifluoromethoxy", "molecule": "CC(=O)OC(=O)COC(F)(F)F", "product": "CC(=O)OC(=[OH+])COC(F)(F)F", "proton_affinity_kcal_per_mol": 190.3}
{"substituent": "ethynyl", "molecule": "C#CCC(=O)OC(C)=O", "product": "C#CCC(=[OH+])OC(C)=O", "proton_affinity_kcal_per_mol": 195.2}
{"substituent": "H", "molecule": "CC(=O)OC(C)=O", "product": "CC(=O)OC(C)=[OH+]", "proton_affinity_kcal_per_mol": 199.2}
{"substituent": "propynyl", "molecule": "CC#CCC(=O)OC(C)=O", "product": "CC#CCC(=[OH+])OC(C)=O", "proton_affinity_kcal_per_mol": 200.8}
{"substituent": "carboxy", "molecule": "CC(=O)OC(=O)CC(=O)O", "product": "CC(=O)OC(=[OH+])CC(=O)O", "proton_affinity_kcal_per_mol": 202.0}
{"substituent": "allyl", "molecule": "C=CCCC(=O)OC(C)=O", "product": "C=CCCC(=[OH+])OC(C)=O", "proton_affinity_kcal_per_mol": 202.5}
{"substituent": "isopropyl", "molecule": "CC(=O)OC(=O)CC(C)C", "product": "CC(=O)OC(=[OH+])CC(C)C", "proton_affinity_kcal_per_mol": 202.6}
{"substituent": "methoxymethyl", "molecule": "COCCC(=O)OC(C)=O", "product": "COCCC(=[OH+])OC(C)=O", "proton_affinity_kcal_per_mol": 208.7}